A relaxed molecule, calculated positions (Å). Atoms in no particular order

31
C14H15FO
H -2.47 2.64 -0.14
C -2.68 2.41 0.89
C 2.08 -3.03 -0.79
C -1.98 1.36 1.51
H 3.29 -3.11 -3.41
H -4.18 3.95 1.09
C -2.26 1.09 2.85
H 4.31 -1.73 -3.80
C 1.95 -1.78 -1.27
H -0.56 1.11 -0.12
H -1.70 0.33 3.38
H -1.08 -1.19 1.86
H 0.23 -0.52 -1.45
F -4.83 3.53 3.56
C -3.90 2.83 2.89
H 1.47 -3.36 0.04
C 2.76 -1.29 -2.40
C 2.61 -0.05 -2.88
C -3.22 1.81 3.55
C 3.77 -2.22 -3.00
H 2.79 -3.72 -1.21
C -3.64 3.14 1.57
H 1.90 0.66 -2.49
H 3.22 0.29 -3.71
O 0.27 -1.43 0.39
H -3.44 1.61 4.59
C -0.63 -0.65 1.03
H 1.46 0.08 -0.33
C 0.95 -0.82 -0.69
H 4.49 -2.56 -2.25
C -0.99 0.61 0.74

Bonds of each atom but hydrogen, with their lengths:
C2: H1 1.08, C4 1.41, C22 1.38
C3: C9 1.35, H16 1.08, H21 1.08
C4: C2 1.41, C7 1.40, C31 1.46
C7: C4 1.40, H11 1.08, C19 1.39
C9: C3 1.35, C17 1.47, C29 1.50
F14: C15 1.34
C15: F14 1.34, C19 1.39, C22 1.38
C17: C9 1.47, C18 1.34, C20 1.50
C18: C17 1.34, H23 1.08, H24 1.08
C19: C7 1.39, C15 1.39, H26 1.08
C20: H5 1.09, H8 1.08, C17 1.50, H30 1.09
C22: C2 1.38, H6 1.09, C15 1.38
O25: C27 1.35, C29 1.41
C27: H12 1.09, O25 1.35, C31 1.34
C29: C9 1.50, H13 1.09, O25 1.41, H28 1.10
C31: C4 1.46, H10 1.08, C27 1.34

Double bonds: C3=C9, C17=C18, C27=C31
Aromatic bonds: C2:C4, C2:C22, C4:C7, C7:C19, C15:C19, C15:C22

SMILES: C=C(C)C(=C)CO/C=C/c1ccc(F)cc1

Atoms in the order of the SMILES: C18, C17, C20, C9, C3, C29, O25, C27, C31, C4, C7, C19, C15, F14, C22, C2